**Electron affinities of radicals, calculated (isolated molecules, 298.15 K, machine-learned potential, ±3 kJ/mol)**

radical	anion	electron affinity (kJ/mol)
[O]B(O)n1nnc(N=C(C=Cc2ccccc2)c2ncc[nH]2)n1	[O-]B(O)n1nnc(N=C(C=Cc2ccccc2)c2ncc[nH]2)n1	427
OB(O)n1nnc(N=C(C=Cc2ccccc2)C2=NC=C[N]2)n1	OB(O)n1nnc(N=C(C=Cc2ccccc2)c2ncc[n-]2)n1	349